# Tautomers, computed (isolated molecules, 298.15 K, ±0.4 to 0.9 kcal/mol)

tautomer A: tautomer B; ΔH (A to B) (kcal/mol); ΔG (A to B) (kcal/mol)
N#CCNC(=O)COO: N#CCN=C(O)COO; 13.7; 14.3
N#CCNC(=O)COO: N#CCNC(O)=COO; 22.1; 22.0
CC(C)(C)c1cccc(B(O)O)c1NC(=O)c1nnon1: CC(C)(C)c1cccc(B(O)O)c1N=C(O)c1nnon1; 12.7; 12.7